# Computed geometry (isolated molecules, Å, at the energy minimum)

## COc1ccc([C@@H]2CC[C@H]2C=O)cc1, C12H14O2

28
C12H14O2
C -0.3405 1.0512 -3.3443
H -2.3777 -0.7214 -3.5635
C 1.5151 -0.9088 1.3859
H -1.2395 -2.3843 -1.2387
C 1.3093 0.1386 2.2876
C -0.4754 0.9458 0.8935
H -1.8824 0.5974 -1.2434
H -1.2545 -2.0852 -3.7191
H 0.9591 1.1872 4.7329
H 0.1294 1.8909 2.7194
O -1.0436 1.4121 -4.2591
C -0.2877 -0.0882 -0.0142
C -1.8300 -1.5419 -1.5970
H 2.7008 1.0646 5.0633
H 0.4306 1.7287 -2.9330
H 2.1152 2.1840 3.8141
O 2.1349 0.1579 3.3670
C -1.1392 -0.2027 -1.2377
H 2.2975 -1.6241 1.5954
C 1.9559 1.2146 4.2895
C -1.5568 -1.2543 -3.0883
H 0.5176 -0.7300 -2.5627
H -1.2517 1.6779 0.7097
C -0.4665 -0.2649 -2.6523
H -2.8608 -1.6655 -1.2739
C 0.3099 1.0721 2.0407
C 0.7266 -1.0157 0.2561
H 0.9044 -1.8362 -0.4278

Rotational constants (GHz): 1.803, 0.303, 0.285

## COc1ccc([C@@H]2CC[C@@H]2CC#N)cc1, C13H15NO

30
C13H15NO
C 1.0545 -0.4878 0.7379
C 1.8151 0.6211 1.1025
H -0.4821 -1.3648 -2.9709
C 1.8375 1.7376 0.2725
N -1.5501 -1.4282 3.1160
H 2.6810 2.8019 2.5930
C 1.0999 1.7285 -0.9115
H -1.1851 -2.9048 -2.4568
C -2.3933 -1.2180 -1.7586
H 1.1333 2.6001 -1.5495
C -1.0561 -1.8578 -2.1898
C -2.4063 -0.5853 0.7885
H -1.9662 0.3907 0.5795
H -0.0495 -2.6062 -0.3299
O 2.5458 2.8707 0.5225
H -3.4890 -0.4620 0.8358
C -2.0379 -1.5770 -0.3030
C 0.3494 0.6164 -1.2569
C 0.3097 -0.5177 -0.4381
H 4.0580 2.0947 1.7126
C -1.9349 -1.0341 2.0991
H 2.3745 0.5965 2.0245
H -2.4308 -2.5623 -0.0506
H 1.0386 -1.3465 1.3967
H -0.2040 0.6378 -2.1858
H 3.8170 3.8547 1.7216
H -3.3134 -1.6310 -2.1656
C -0.5393 -1.7226 -0.7360
H -2.3911 -0.1382 -1.9088
C 3.3147 2.8935 1.7094

Rotational constants (GHz): 0.997, 0.391, 0.314

## COc1ccc([C@@H]2CC[C@H]2CC#N)cc1, C13H15NO

30
C13H15NO
C -0.9175 -2.3378 0.1127
C 0.1300 -1.4650 0.3407
C 1.2994 0.7462 -0.0224
C 0.1812 -0.2115 -0.2819
C -1.9534 -1.9787 -0.7534
H -0.8445 1.0904 -1.6321
H 3.8038 0.9953 1.8166
N 1.1503 4.4855 0.3615
H 3.3351 2.2741 0.6729
H -0.9573 -3.3056 0.5917
H 1.1728 1.6313 -0.6504
H -4.5265 -1.6804 -1.4448
H -0.2149 2.2201 2.0558
H 3.2983 0.4449 -1.0379
C 1.0076 3.5940 1.0840
H 2.8967 -0.7313 0.2305
C -1.9254 -0.7396 -1.3824
H 1.4110 0.3814 2.1118
C -0.8592 0.1271 -1.1379
H -4.6643 -3.4175 -1.7920
H 1.2200 2.7036 2.9529
C 3.0795 1.2878 1.0602
H -2.7108 -0.4348 -2.0563
H -3.6228 -2.3933 -2.8039
C 0.8508 2.4348 1.9627
C -3.9922 -2.5664 -1.7917
C 2.7816 0.3029 -0.0923
O -2.9368 -2.9037 -0.9133
H 0.9237 -1.7667 1.0125
C 1.5841 1.2130 1.4262

Rotational constants (GHz): 1.332, 0.284, 0.257